## Calculated geometry (isolated molecules, Å, at the energy minimum)

### c1ccc2c(/N=N/c3cscn3)cccc2c1, C13H9N3S

26
c1ccc2c(/N=N/c3cscn3)cccc2c1 C13H9N3S
C 0.6713 0.0473 -0.1359
N -0.6547 -1.3426 -4.3247
C -0.9856 -0.7284 -3.1457
H 4.0233 0.2924 0.2636
C -0.5024 0.6794 3.8831
C -2.2844 -0.3016 -3.0360
H -0.8026 0.8349 4.9095
H -1.6859 -1.8353 -6.0856
H -1.8737 0.1098 0.8214
C -1.6934 -1.3923 -5.1026
H -2.7409 0.2063 -2.2058
H 1.5848 0.8373 4.3000
C 0.2420 0.2656 1.2056
C 2.5974 0.4800 1.8377
C -1.1251 0.2687 1.5820
H -2.5301 0.4754 3.1640
C -1.4848 0.4726 2.8890
H 2.2980 -0.0918 -1.4922
C 0.8247 0.6811 3.5460
S -3.1290 -0.6895 -4.4594
N -0.3546 -0.1420 -1.0967
C 2.0101 0.0618 -0.4629
C 2.9767 0.2806 0.5327
N 0.0468 -0.5952 -2.1955
C 1.2306 0.4764 2.2031
H 3.3414 0.6490 2.6051

Rotational constants (GHz): 1.066, 0.203, 0.171

### COC(CC(F)(F)F)(OC)P(C)C, C7H14F3O2P

27
COC(CC(F)(F)F)(OC)P(C)C C7H14F3O2P
C -0.7685 -2.4153 -0.0034
C -1.2404 -0.1207 -2.2923
H -1.1869 1.1536 2.4754
H 0.5628 2.1085 -2.6768
F 2.8057 -1.2097 1.0906
H -1.4982 -0.5938 2.3206
H -1.5715 -1.1529 -2.3729
F 3.2988 0.6878 1.9746
O 0.0689 -1.5343 0.7237
C 1.1233 0.4749 1.1880
H 1.5506 2.1462 -1.2228
H -1.9716 0.4562 -1.7310
H -0.7831 -3.3473 0.5533
H -1.1595 0.2821 -3.3028
H -1.7829 -2.0221 -0.0851
H -2.7267 0.5844 1.8114
H -0.2232 2.3091 -1.1003
C 2.5742 0.0958 1.0082
H 0.8849 0.2225 2.2204
P 0.4436 -0.0127 -1.5598
O -1.1851 0.4118 0.5252
C -1.6609 0.3827 1.8657
C 0.0705 -0.1970 0.2980
H -0.3644 -2.6032 -1.0000
C 0.5959 1.8191 -1.6266
F 3.0818 0.5186 -0.1582
H 1.0618 1.5557 1.0770

Rotational constants (GHz): 0.906, 0.557, 0.481